Proton affinities of CC(=O)CC(C)N=[N+]=[N-], computed (gas phase, 298.15 K, ±2 kJ/mol):

ion formed: atom | proton affinity (kJ/mol)
CC(=[OH+])CC(C)N=[N+]=[N-]: O | 865